# Calculated conformers (gas phase, atoms numbered as in the SMILES, hydrogens last, ±0.1 kcal/mol)

## COC(=O)[C@@H](Cl)CCc1ccc([N+](=O)[O-])cc1

{"conformer": "1", "shape": "C1-O2-C3-O4 3°; O2-C3-C5-Cl6 82°; C3-C5-C7-C8 180°; C5-C7-C8-C9 -60°; C7-C8-C9-C10 100°", "energy_above_the_lowest_kcal_per_mol": 0.00}
{"conformer": "2", "shape": "C1-O2-C3-O4 4°; O2-C3-C5-Cl6 82°; C3-C5-C7-C8 63°; C5-C7-C8-C9 56°; C7-C8-C9-C10 69°", "energy_above_the_lowest_kcal_per_mol": 0.37}
{"conformer": "3", "shape": "C1-O2-C3-O4 2°; O2-C3-C5-Cl6 5°; C3-C5-C7-C8 -75°; C5-C7-C8-C9 61°; C7-C8-C9-C10 73°", "energy_above_the_lowest_kcal_per_mol": 0.45}
{"conformer": "4", "shape": "C1-O2-C3-O4 -3°; O2-C3-C5-Cl6 -62°; C3-C5-C7-C8 60°; C5-C7-C8-C9 66°; C7-C8-C9-C10 -98°", "energy_above_the_lowest_kcal_per_mol": 0.46}
{"conformer": "5", "shape": "C1-O2-C3-O4 3°; O2-C3-C5-Cl6 82°; C3-C5-C7-C8 67°; C5-C7-C8-C9 -178°; C7-C8-C9-C10 -93°", "energy_above_the_lowest_kcal_per_mol": 0.62}

## COC(=O)CCC(Cl)Cl

{"conformer": "1", "shape": "C1-O2-C3-O4 0°; O2-C3-C5-C6 179°; C3-C5-C6-C7 -65°; C5-C6-C7-Cl8 -60°", "energy_above_the_lowest_kcal_per_mol": 0.00}
{"conformer": "2", "shape": "C1-O2-C3-O4 0°; O2-C3-C5-C6 180°; C3-C5-C6-C7 179°; C5-C6-C7-Cl8 -62°", "energy_above_the_lowest_kcal_per_mol": 0.87}
{"conformer": "3", "shape": "C1-O2-C3-O4 0°; O2-C3-C5-C6 179°; C3-C5-C6-C7 175°; C5-C6-C7-Cl8 -175°", "energy_above_the_lowest_kcal_per_mol": 1.36}

17
COC(=O)CCC(Cl)Cl conformer 1, 0.00 kcal/mol
C -1.64 2.38 1.06
O -0.80 1.25 1.37
C -0.19 0.71 0.31
O -0.31 1.13 -0.81
C 0.66 -0.46 0.72
C 1.37 -1.12 -0.45
C 0.43 -1.77 -1.45
Cl -0.53 -3.05 -0.68
Cl 1.36 -2.45 -2.80
H -2.43 2.08 0.38
H -1.05 3.16 0.60
H -2.04 2.71 2.01
H 0.03 -1.17 1.25
H 1.40 -0.10 1.44
H 2.06 -1.88 -0.09
H 1.95 -0.37 -1.00
H -0.27 -1.06 -1.87

17
COC(=O)CCC(Cl)Cl conformer 2, 0.87 kcal/mol
C 1.02 -1.42 2.79
O 1.00 -0.40 1.79
C 0.14 -0.62 0.78
O -0.56 -1.60 0.72
C 0.18 0.49 -0.22
C -0.79 0.24 -1.36
C -0.82 1.33 -2.40
Cl -1.34 2.88 -1.71
Cl 0.77 1.52 -3.20
H 1.31 -2.37 2.36
H 0.04 -1.52 3.25
H 1.75 -1.10 3.53
H -0.05 1.42 0.30
H 1.21 0.59 -0.58
H -1.80 0.13 -0.97
H -0.53 -0.69 -1.86
H -1.52 1.11 -3.19

17
COC(=O)CCC(Cl)Cl conformer 3, 1.36 kcal/mol
C 2.76 -1.66 -0.77
O 1.50 -1.05 -1.06
C 0.90 -0.49 0.00
O 1.36 -0.51 1.12
C -0.41 0.14 -0.39
C -1.11 0.76 0.81
C -2.36 1.50 0.41
Cl -3.07 2.31 1.82
Cl -3.56 0.42 -0.32
H 2.63 -2.46 -0.04
H 3.46 -0.93 -0.37
H 3.12 -2.06 -1.71
H -1.03 -0.61 -0.87
H -0.19 0.89 -1.15
H -0.45 1.47 1.31
H -1.37 -0.01 1.54
H -2.17 2.28 -0.32

## COC(=O)CC[C@@H](Cl)N(C)C

{"conformer": "1", "shape": "C1-O2-C3-O4 -1°; O2-C3-C5-C6 168°; C3-C5-C6-C7 -61°; C5-C6-C7-Cl8 -176°; C6-C7-N9-C10 -59°", "energy_above_the_lowest_kcal_per_mol": 0.00}
{"conformer": "2", "shape": "C1-O2-C3-O4 -2°; O2-C3-C5-C6 -134°; C3-C5-C6-C7 74°; C5-C6-C7-Cl8 169°; C6-C7-N9-C10 166°", "energy_above_the_lowest_kcal_per_mol": 0.03}
{"conformer": "3", "shape": "C1-O2-C3-O4 -1°; O2-C3-C5-C6 -176°; C3-C5-C6-C7 65°; C5-C6-C7-Cl8 63°; C6-C7-N9-C10 -56°", "energy_above_the_lowest_kcal_per_mol": 0.19}
{"conformer": "4", "shape": "C1-O2-C3-O4 0°; O2-C3-C5-C6 -179°; C3-C5-C6-C7 177°; C5-C6-C7-Cl8 67°; C6-C7-N9-C10 173°", "energy_above_the_lowest_kcal_per_mol": 0.78}
{"conformer": "5", "shape": "C1-O2-C3-O4 0°; O2-C3-C5-C6 176°; C3-C5-C6-C7 -177°; C5-C6-C7-Cl8 178°; C6-C7-N9-C10 172°", "energy_above_the_lowest_kcal_per_mol": 1.03}

## COC(=O)CC[C@@H](Cl)SC

{"conformer": "1", "shape": "C1-O2-C3-O4 -1°; O2-C3-C5-C6 -176°; C3-C5-C6-C7 64°; C5-C6-C7-Cl8 57°; C6-C7-S9-C10 171°", "energy_above_the_lowest_kcal_per_mol": 0.00}
{"conformer": "2", "shape": "C1-O2-C3-O4 -3°; O2-C3-C5-C6 -144°; C3-C5-C6-C7 83°; C5-C6-C7-Cl8 173°; C6-C7-S9-C10 -64°", "energy_above_the_lowest_kcal_per_mol": 0.44}
{"conformer": "3", "shape": "C1-O2-C3-O4 0°; O2-C3-C5-C6 173°; C3-C5-C6-C7 -63°; C5-C6-C7-Cl8 -179°; C6-C7-S9-C10 -56°", "energy_above_the_lowest_kcal_per_mol": 0.73}
{"conformer": "4", "shape": "C1-O2-C3-O4 0°; O2-C3-C5-C6 -179°; C3-C5-C6-C7 179°; C5-C6-C7-Cl8 -66°; C6-C7-S9-C10 171°", "energy_above_the_lowest_kcal_per_mol": 1.00}
{"conformer": "5", "shape": "C1-O2-C3-O4 -1°; O2-C3-C5-C6 -179°; C3-C5-C6-C7 175°; C5-C6-C7-Cl8 61°; C6-C7-S9-C10 174°", "energy_above_the_lowest_kcal_per_mol": 1.20}

## COC(=O)CC[C@@H](Cl)c1ccccc1

{"conformer": "1", "shape": "C1-O2-C3-O4 0°; O2-C3-C5-C6 -176°; C3-C5-C6-C7 68°; C5-C6-C7-Cl8 62°; C6-C7-C9-C10 113°", "energy_above_the_lowest_kcal_per_mol": 0.00}
{"conformer": "2", "shape": "C1-O2-C3-O4 -1°; O2-C3-C5-C6 179°; C3-C5-C6-C7 -65°; C5-C6-C7-Cl8 -176°; C6-C7-C9-C10 113°", "energy_above_the_lowest_kcal_per_mol": 0.16}
{"conformer": "3", "shape": "C1-O2-C3-O4 0°; O2-C3-C5-C6 171°; C3-C5-C6-C7 -62°; C5-C6-C7-Cl8 -177°; C6-C7-C9-C10 -65°", "energy_above_the_lowest_kcal_per_mol": 0.17}
{"conformer": "4", "shape": "C1-O2-C3-O4 2°; O2-C3-C5-C6 150°; C3-C5-C6-C7 -82°; C5-C6-C7-Cl8 -68°; C6-C7-C9-C10 -91°", "energy_above_the_lowest_kcal_per_mol": 0.89}
{"conformer": "5", "shape": "C1-O2-C3-O4 0°; O2-C3-C5-C6 -92°; C3-C5-C6-C7 -66°; C5-C6-C7-Cl8 173°; C6-C7-C9-C10 107°", "energy_above_the_lowest_kcal_per_mol": 0.90}

## COC(=O)CC[C@@H](F)Cl

{"conformer": "1", "shape": "C1-O2-C3-O4 0°; O2-C3-C5-C6 180°; C3-C5-C6-C7 -65°; C5-C6-C7-F8 -179°", "energy_above_the_lowest_kcal_per_mol": 0.00}
{"conformer": "2", "shape": "C1-O2-C3-O4 0°; O2-C3-C5-C6 180°; C3-C5-C6-C7 68°; C5-C6-C7-F8 58°", "energy_above_the_lowest_kcal_per_mol": 0.10}
{"conformer": "3", "shape": "C1-O2-C3-O4 0°; O2-C3-C5-C6 -177°; C3-C5-C6-C7 177°; C5-C6-C7-F8 -58°", "energy_above_the_lowest_kcal_per_mol": 0.76}
{"conformer": "4", "shape": "C1-O2-C3-O4 0°; O2-C3-C5-C6 176°; C3-C5-C6-C7 179°; C5-C6-C7-F8 61°", "energy_above_the_lowest_kcal_per_mol": 1.25}
{"conformer": "5", "shape": "C1-O2-C3-O4 1°; O2-C3-C5-C6 149°; C3-C5-C6-C7 -90°; C5-C6-C7-F8 -64°", "energy_above_the_lowest_kcal_per_mol": 1.63}

17
COC(=O)CC[C@@H](F)Cl conformer 1, 0.00 kcal/mol
C 0.42 -3.03 0.03
O 1.00 -1.73 0.13
C 0.12 -0.73 0.26
O -1.07 -0.89 0.30
C 0.82 0.60 0.35
C -0.14 1.77 0.49
C -1.03 1.99 -0.71
F -1.82 3.07 -0.47
Cl -0.08 2.32 -2.18
H -0.23 -3.09 -0.84
H 1.25 -3.72 -0.06
H -0.17 -3.25 0.92
H 1.49 0.56 1.21
H 1.46 0.71 -0.53
H 0.42 2.69 0.66
H -0.80 1.61 1.34
H -1.66 1.14 -0.93

17
COC(=O)CC[C@@H](F)Cl conformer 2, 0.10 kcal/mol
C -0.70 0.09 3.00
O -0.12 0.76 1.87
C 0.06 -0.02 0.79
O -0.23 -1.19 0.76
C 0.66 0.77 -0.34
C 0.89 -0.08 -1.59
C -0.40 -0.50 -2.24
F -1.13 0.61 -2.57
Cl -0.07 -1.41 -3.73
H -0.05 -0.72 3.32
H -0.79 0.84 3.77
H -1.67 -0.32 2.74
H 0.01 1.62 -0.55
H 1.61 1.18 0.01
H 1.46 -0.98 -1.34
H 1.47 0.49 -2.32
H -1.01 -1.14 -1.61

17
COC(=O)CC[C@@H](F)Cl conformer 3, 0.76 kcal/mol
C -0.98 -3.14 -0.14
O -1.07 -1.73 -0.41
C -0.09 -0.99 0.13
O 0.79 -1.45 0.80
C -0.27 0.46 -0.22
C 0.87 1.30 0.33
C 0.78 2.75 -0.05
F 0.77 2.88 -1.41
Cl -0.70 3.52 0.59
H -1.82 -3.59 -0.64
H -1.03 -3.31 0.93
H -0.04 -3.53 -0.52
H -1.23 0.79 0.18
H -0.33 0.55 -1.30
H 0.91 1.23 1.42
H 1.82 0.93 -0.04
H 1.61 3.34 0.33

17
COC(=O)CC[C@@H](F)Cl conformer 4, 1.25 kcal/mol
C 2.20 -2.46 -0.27
O 0.92 -1.90 0.06
C 0.81 -0.58 -0.20
O 1.70 0.08 -0.67
C -0.56 -0.08 0.17
C -0.67 1.43 -0.03
C -2.06 1.91 0.31
F -2.34 1.63 1.62
Cl -2.20 3.66 0.07
H 2.13 -3.51 -0.00
H 2.40 -2.34 -1.33
H 2.98 -1.97 0.30
H -1.29 -0.61 -0.45
H -0.77 -0.36 1.20
H -0.45 1.69 -1.06
H 0.04 1.95 0.60
H -2.83 1.45 -0.30